Enthalpies of isomers of C13H20N6, computed (isolated molecules, 298.15 K, from a machine-learned potential, ±0.3 kcal/mol)

isomer: enthalpy above the lowest of these (kcal/mol)
CN(C)c1[nH]c(C(C)(C)C)cc1/C=N/c1nc[nH]n1: 0.0
CN(C)c1[nH]c(C(C)(C)C)cc1/C=N\c1nc[nH]n1: 6.4